**Geometry, computed (isolated molecules, Å, at the energy minimum)**

29
C13H16
C 1.620 0.114 2.235
C -0.523 0.686 -0.610
H -0.996 0.437 -5.939
C 0.127 -0.153 0.205
C -0.021 -0.382 -4.207
C -0.895 0.480 -4.865
H -1.049 1.525 -0.163
H 0.126 -2.126 2.038
H 0.809 -0.994 -2.337
H 0.289 -1.921 4.439
H -0.383 0.872 1.988
C -1.492 1.454 -2.745
C 0.193 -0.009 1.686
H 2.248 -0.626 1.733
H -0.557 -0.387 4.432
H 0.648 -1.014 -0.207
C -0.330 -1.225 2.458
H 1.479 0.698 4.328
H -2.309 2.077 -4.627
C 0.115 -0.326 -2.828
C 1.499 -0.215 3.734
H 2.351 -0.798 4.080
C -0.623 0.592 -2.071
H -1.411 -1.338 2.389
H -2.066 2.173 -2.175
C -1.630 1.400 -4.128
H 2.056 1.093 2.043
C 0.168 -0.991 3.887
H 0.561 -1.096 -4.773

Structure: C(=C\C1CCCC1)/c1ccccc1

35
C16H17NO
H 0.763 3.628 1.841
H 0.786 3.587 0.054
C 2.130 2.067 -2.359
C -2.643 -1.213 -1.134
C 1.316 0.916 -0.282
H 2.445 -3.009 -0.219
C 0.781 -2.717 1.059
H 2.574 -0.686 0.398
H -1.299 0.318 2.148
H -3.028 -1.641 -2.049
C 2.376 1.483 -1.188
C -4.779 -0.050 -0.822
C -0.857 -0.952 0.478
C -1.359 -1.506 -0.702
O 1.928 1.380 1.986
C -1.676 -0.109 1.226
H -0.519 2.799 0.926
H 3.397 1.391 -0.832
N -5.850 0.204 -1.181
H 2.932 2.453 -2.972
H 0.692 -0.790 1.905
H -0.737 -2.176 -1.282
C -3.451 -0.360 -0.378
C -2.967 0.189 0.809
C 1.576 -0.568 -0.025
H -3.600 0.841 1.394
C 0.566 -1.233 0.914
H 1.121 2.169 -2.735
C 1.320 1.741 1.002
C 0.547 3.031 0.961
H 0.346 1.053 -0.766
H 1.793 -4.506 0.636
H 0.087 -3.214 1.728
C 1.721 -3.443 0.455
H 1.568 -1.075 -0.993

Structure: C=C[C@@H](C[C@H](C=C)c1ccc(C#N)cc1)C(C)=O

18
C5H8BNO3
B 0.064 0.815 1.664
O 0.694 0.316 2.765
C -0.113 -2.280 -1.558
H 1.931 0.629 0.525
O -1.236 1.191 1.768
C 0.899 0.915 0.318
H 0.919 1.960 -0.003
H 1.123 0.085 -1.669
O -1.585 1.440 -0.993
H 0.114 0.318 3.531
H -1.569 1.520 0.924
H -1.198 0.066 -2.397
C 0.394 0.067 -0.851
C 0.228 -1.409 -0.433
C -0.895 0.562 -1.461
H 1.161 -1.759 0.009
N -0.385 -2.935 -2.470
H -0.547 -1.502 0.330

Structure: N#CC[C@@H](C=O)CB(O)O

26
C10H14OS
H 1.437 1.916 -1.269
C 1.643 0.845 -1.257
H 0.980 -1.400 0.710
H -3.118 0.499 0.387
H -0.255 0.543 -2.333
C -0.343 0.035 -0.197
H 2.433 0.649 -1.980
C 0.356 0.080 -1.560
C -3.716 -1.628 0.183
H 2.901 -0.253 0.143
H 0.581 -0.942 -1.879
S -1.411 -2.563 -0.383
O 1.331 2.464 1.178
C 2.456 1.602 1.032
C -1.532 -0.863 -0.110
H -4.772 -1.556 0.392
H 0.601 -0.050 1.778
C 0.816 -0.321 0.745
C 2.044 0.422 0.176
H -3.509 -3.790 -0.168
H 2.791 1.249 2.012
C -3.086 -2.802 -0.107
H 1.588 3.207 1.725
C -2.823 -0.520 0.180
H -0.680 1.046 0.046
H 3.285 2.134 0.556

Structure: OC[C@@H]1CC[C@@H](c2cccs2)C1

23
C7H8N6OS
H 0.041 0.082 -2.788
N -1.268 -1.412 -3.247
N -2.054 -2.798 -1.597
H -0.323 2.467 1.581
C -0.481 -1.072 -1.018
S 0.125 2.210 -0.781
N 0.280 -0.451 -0.091
H 0.235 -0.757 0.872
H -1.557 3.188 0.529
C -1.389 -2.587 0.670
H 2.330 0.272 3.679
N 1.728 0.392 1.925
C -0.917 2.322 0.682
C 1.082 0.706 -0.350
O 2.575 0.829 2.935
C -1.315 -2.149 -0.695
H -1.538 1.435 0.780
H 1.719 0.552 -1.225
C 1.945 1.006 0.834
H 2.700 1.780 0.742
C -0.525 -0.742 -2.379
N -2.026 -2.434 -2.860
N -1.365 -2.840 1.800

Structure: CS[C@@H](/C=N/O)Nc1cnnnc1C#N

23
C7H8N6OS
S -1.734 -1.435 -0.633
C 0.523 1.688 1.888
H -2.871 -0.202 -2.269
C -1.820 -0.268 -2.001
N 0.230 2.179 3.093
H 0.866 -2.906 -1.560
N 1.826 3.102 0.153
C -0.591 -0.285 2.436
H 1.899 0.513 -2.951
H -1.466 0.713 -1.694
N -0.859 0.232 3.627
H 0.167 -2.102 0.533
C 0.152 0.404 1.469
O 1.339 0.195 -2.240
N 0.511 -0.080 0.260
N -0.445 1.452 3.956
C 1.252 2.529 0.980
C 0.833 -1.832 -1.434
C 0.055 -1.344 -0.245
H -0.994 -1.271 2.260
N 1.425 -1.200 -2.372
H 0.953 0.542 -0.402
H -1.249 -0.625 -2.854

Structure: CS[C@@H](/C=N\O)Nc1cnnnc1C#N